Enthalpies of isomers (calculated, gas phase, 298.15 K)

C4H5F3O2S2 (±0.5 kcal/mol):

isomer	relative enthalpy (kcal/mol)
O=C(COC(F)(F)F)SCS	0.0
FC(F)(F)OCOC(=S)CS	10.0
C[S@](=O)C(=S)COC(F)(F)F	32.8

C11H11BrO (±0.6 kcal/mol):

isomer	relative enthalpy (kcal/mol)
CC(C)c1cc2ccc(Br)cc2o1	0.0
CC(C)c1ccc2cc(Br)oc2c1	6.1
CC(=O)c1cccc(/C=C/CBr)c1	6.7
CC(=O)C/C=C/c1cccc(Br)c1	10.2
CC(=O)c1ccc(C2CC2)cc1Br	20.3

C5H6N2O (±0.18 kcal/mol):

isomer	relative enthalpy (kcal/mol)
CO/C=C/C=N\C#N	0.0
CO/C=C/C=N/C#N	0.4
CO/C=C\C=N\C#N	3.0
CO/C=C\C=N/C#N	3.1

C8H14F2N2O2 (±0.2 kcal/mol):

isomer	relative enthalpy (kcal/mol)
OCC[C@H]1C[C@@H](/C=N/O)N[C@@H]1C(F)F	0.0
OCC[C@H]1C[C@H](/C=N/O)N[C@H]1C(F)F	1.4
OCC[C@H]1C[C@@H](/C=N/O)N[C@H]1C(F)F	1.5
OCC[C@H]1C[C@H](/C=N\O)N[C@H]1C(F)F	2.2